**Computed conformers (isolated molecules, atoms numbered as in the SMILES, hydrogens last, ±0.1 kcal/mol)**

**N#CCCC(=O)CC#N**

conformer: shape | relative energy (kcal/mol)
- 1: C2-C3-C4-C5 -69°; C3-C4-C5-O6 -13°; C4-C5-C7-C8 33° | 0.00
- 2: C2-C3-C4-C5 180°; C3-C4-C5-O6 0°; C4-C5-C7-C8 180° | 1.09
- 3: C2-C3-C4-C5 -52°; C3-C4-C5-O6 134°; C4-C5-C7-C8 -40° | 1.27
- 4: C2-C3-C4-C5 71°; C3-C4-C5-O6 20°; C4-C5-C7-C8 -168° | 1.70

**N#CCCC(=O)C[C@@H]1CO1**

- 1: C2-C3-C4-C5 -179°; C3-C4-C5-O6 4°; C4-C5-C7-C8 96°; C5-C7-C8-C9 38° | 0.00
- 2: C2-C3-C4-C5 178°; C3-C4-C5-O6 -4°; C4-C5-C7-C8 -89°; C5-C7-C8-C9 142° | 0.07
- 3: C2-C3-C4-C5 68°; C3-C4-C5-O6 14°; C4-C5-C7-C8 82°; C5-C7-C8-C9 21° | 0.46
- 4: C2-C3-C4-C5 179°; C3-C4-C5-O6 4°; C4-C5-C7-C8 -138°; C5-C7-C8-C9 150° | 0.74
- 5: C2-C3-C4-C5 180°; C3-C4-C5-O6 2°; C4-C5-C7-C8 -180°; C5-C7-C8-C9 -94° | 0.84